Electron affinities of radicals (computed, gas phase, 298.15 K, machine-learned potential, ±2 kJ/mol)

{"radical": "CC(C)(F)C[NH]", "anion": "CC(C)(F)C[NH-]", "electron_affinity_kj_per_mol": 97.3}
{"radical": "[NH]C(=O)C12CCCCC1(C(Br)Oc1cccnn1)OCC2", "anion": "[NH-]C(=O)C12CCCCC1(C(Br)Oc1cccnn1)OCC2", "electron_affinity_kj_per_mol": 344.7}